**Calculated tautomers (isolated molecules, 298.15 K, from a machine-learned potential, ±0.02 eV)**

tautomer A	tautomer B	ΔH (A to B) (eV)	ΔG (A to B) (eV)
CCc1oc(C=O)cc1C	CC=C1OC(C=O)C=C1C	0.658	0.650
CCc1oc(C=O)cc1C	CC=c1oc(=CO)cc1C	0.631	0.646